**Calculated vibrations (isolated molecules, harmonic)**

**COC(=O)CSCC#N, C5H7NO2S**

Vibrational wavenumbers, cm⁻¹: 22, 44, 113, 150, 155, 179, 210, 260, 323, 360, 397, 499, 574, 702, 732, 801, 865, 900, 931, 959, 1036, 1185, 1188, 1215, 1223, 1234, 1268, 1348, 1442, 1463, 1480, 1498, 1508, 1797, 2291, 3053, 3070, 3087, 3128, 3147, 3154, 3187
Zero-point energy: 74.6 kcal/mol
Entropy at 298.15 K (vibrations below 60 cm^-1 counted as 60): 420.2 J/(mol K)
Rotational constants (GHz): 2.352, 0.805, 0.713

**CNc1cnc(C#N)c(N(C)CC(C)=O)c1, C11H14N4O**

Vibrational wavenumbers, cm⁻¹: 28, 39, 60, 65, 101, 129, 136, 150, 166, 188, 212, 258, 275, 284, 292, 352, 374, 399, 415, 436, 456, 479, 526, 530, 539, 614, 647, 665, 715, 738, 771, 820, 852, 865, 893, 932, 982, 1027, 1072, 1093, 1129, 1149, 1157, 1181, 1201, 1205, 1226, 1262, 1286, 1319, 1343, 1382, 1391, 1400, 1447, 1457, 1465, 1470, 1479, 1485, 1496, 1497, 1505, 1524, 1535, 1545, 1605, 1641, 1782, 2268, 3007, 3015, 3043, 3050, 3082, 3095, 3108, 3116, 3130, 3146, 3154, 3165, 3237, 3645
Zero-point energy: 152.1 kcal/mol
Entropy at 298.15 K (vibrations below 60 cm^-1 counted as 60): 539.8 J/(mol K)
Rotational constants (GHz): 0.718, 0.408, 0.318

**COC(=O)[C@H]1CC[C@H](O)CCO1, C8H14O4**

Vibrational wavenumbers, cm⁻¹: 40, 71, 100, 137, 155, 203, 229, 252, 265, 286, 306, 318, 361, 397, 427, 498, 562, 598, 685, 768, 783, 851, 865, 920, 942, 966, 1028, 1035, 1058, 1072, 1094, 1119, 1133, 1178, 1186, 1208, 1215, 1227, 1258, 1285, 1300, 1312, 1335, 1349, 1357, 1390, 1396, 1413, 1415, 1450, 1478, 1478, 1496, 1497, 1498, 1509, 1520, 1807, 2968, 3018, 3032, 3050, 3052, 3066, 3074, 3082, 3100, 3104, 3110, 3148, 3181, 3839
Zero-point energy: 140.0 kcal/mol
Entropy at 298.15 K (vibrations below 60 cm^-1 counted as 60): 453.5 J/(mol K)
Rotational constants (GHz): 2.187, 0.502, 0.443

**COC(=O)[C@H]1CC[C@@H](O)CCO1, C8H14O4**

Vibrational wavenumbers, cm⁻¹: 25, 48, 110, 139, 158, 204, 208, 265, 281, 284, 316, 342, 370, 394, 432, 494, 558, 609, 689, 757, 820, 846, 869, 903, 934, 967, 995, 1056, 1069, 1080, 1100, 1117, 1132, 1168, 1185, 1198, 1218, 1228, 1257, 1304, 1311, 1330, 1338, 1345, 1372, 1384, 1395, 1409, 1417, 1453, 1478, 1481, 1495, 1497, 1501, 1507, 1519, 1789, 2965, 3016, 3022, 3029, 3046, 3047, 3066, 3090, 3093, 3097, 3101, 3148, 3182, 3840
Zero-point energy: 139.9 kcal/mol
Entropy at 298.15 K (vibrations below 60 cm^-1 counted as 60): 452.9 J/(mol K)
Rotational constants (GHz): 1.644, 0.561, 0.529